Distorted molecules: calculated positions (Å) and forces (eV/Å, ±0.009); atoms in the order of the SMILES, hydrogens last

# Cc1ccc(C(=O)CCC(=O)C2CC2)cc1

Energy above the relaxed shape: 2.522 eV

atom,x (Å),y (Å),z (Å),Fx (eV/Å),Fy (eV/Å),Fz (eV/Å)
C1,-0.354,-3.512,4.464,-1.399,0.618,4.103
C2,-0.272,-2.459,3.468,-5.914,-1.414,-1.071
C3,-1.483,-2.178,2.694,0.032,-1.805,0.511
C4,-1.537,-1.296,1.653,4.712,0.078,3.418
C5,-0.358,-0.486,1.449,-1.442,-2.589,0.104
C6,-0.366,0.442,0.369,0.236,2.353,-0.509
O7,-1.410,0.649,-0.204,-0.479,0.251,-0.958
C8,0.875,1.313,0.096,-0.123,0.816,0.994
C9,0.720,2.239,-1.090,-2.817,-0.009,1.117
C10,0.627,1.464,-2.315,-2.800,6.649,-3.611
O11,0.895,0.378,-2.494,2.201,-7.784,0.069
C12,0.093,2.227,-3.621,1.715,1.705,4.620
C13,0.646,1.827,-4.925,3.303,0.010,-1.218
C14,-0.712,1.521,-4.545,-3.709,-3.936,-1.814
C15,0.726,-0.804,2.172,3.946,2.001,0.909
C16,0.745,-1.701,3.244,3.921,1.513,-0.371
H17,0.460,-3.416,5.180,0.345,-0.070,-0.060
H18,-0.396,-4.532,4.209,0.046,-1.098,-1.150
H19,-1.280,-3.402,5.186,1.415,0.074,-1.570
H20,-2.325,-2.849,2.949,0.308,0.656,-0.389
H21,-2.330,-1.111,1.111,-4.001,0.706,-2.597
H22,1.076,1.977,0.998,-0.056,-1.237,-0.800
H23,1.674,0.618,-0.101,0.667,-0.026,0.250
H24,-0.300,2.776,-1.018,1.723,-0.425,-0.009
H25,1.520,2.922,-1.237,0.612,0.847,0.268
H26,-0.086,3.273,-3.391,-0.193,-0.029,-0.468
H27,0.911,2.633,-5.631,-0.472,-0.565,0.364
H28,1.421,1.019,-4.883,-0.988,0.730,-0.050
H29,-1.511,2.064,-5.079,0.392,-0.517,0.514
H30,-0.926,0.352,-4.361,0.385,2.939,-0.232
H31,1.715,-0.240,2.010,-1.694,-0.798,0.097
H32,1.625,-1.869,3.865,0.127,0.362,-0.460

# C=CCC[C@](N)(O)Cl

Energy above the relaxed shape: 1.376 eV

atom,x (Å),y (Å),z (Å),Fx (eV/Å),Fy (eV/Å),Fz (eV/Å)
C1,1.437,2.095,-0.383,7.516,1.527,-0.736
C2,0.250,1.780,-0.267,-7.041,-4.008,3.242
C3,-0.334,0.866,0.915,2.225,2.637,0.469
C4,-1.089,-0.361,0.549,0.410,-0.550,-0.208
C5,-0.308,-1.502,-0.164,0.344,2.352,0.465
N6,0.228,-1.103,-1.449,-4.263,7.017,5.600
O7,-1.053,-2.583,-0.316,-1.702,-2.738,0.551
Cl8,1.035,-2.011,1.095,0.270,0.122,-0.148
H9,1.769,2.719,-1.208,0.088,-0.028,0.155
H10,2.232,1.693,0.275,-0.584,0.454,-0.302
H11,-0.508,2.041,-0.936,-0.948,0.747,-1.124
H12,0.521,0.658,1.631,-0.879,-0.019,-0.906
H13,-0.993,1.553,1.506,0.246,-0.578,-0.529
H14,-1.901,-0.074,-0.106,-0.348,-0.237,-0.249
H15,-1.492,-0.746,1.490,-0.097,-0.300,-0.306
H16,0.826,-0.280,-1.252,-0.320,-0.980,-0.712
H17,0.636,-1.809,-1.787,4.398,-6.585,-3.644
H18,-1.304,-3.017,0.555,0.683,1.167,-1.615

# C=C(C)NC(=O)Nc1ccc(Cl)cc1

Energy above the relaxed shape: 1.697 eV

atom,x (Å),y (Å),z (Å),Fx (eV/Å),Fy (eV/Å),Fz (eV/Å)
C1,1.935,0.395,-2.238,3.426,-4.299,3.437
C2,0.801,0.901,-2.557,-1.175,3.981,-2.219
C3,0.811,2.103,-3.512,1.676,1.802,3.622
N4,-0.462,0.612,-2.145,-2.096,0.711,-3.002
C5,-0.988,0.045,-1.042,-0.922,-0.359,0.534
O6,-2.166,-0.269,-1.035,0.068,-0.194,0.281
N7,-0.128,-0.054,0.005,0.880,0.480,-0.169
C8,-0.433,-0.556,1.266,2.062,1.547,1.509
C9,-1.597,-1.183,1.621,0.518,-1.101,-0.368
C10,-1.694,-1.735,2.918,-3.438,-1.021,-1.513
C11,-0.716,-1.560,3.820,1.767,1.360,0.429
Cl12,-0.939,-2.125,5.403,0.023,-0.493,1.040
C13,0.477,-0.790,3.535,-4.904,-1.382,-3.738
C14,0.608,-0.275,2.261,-3.099,-2.170,0.377
H15,1.923,-0.555,-1.542,0.176,1.885,-1.395
H16,2.954,0.762,-2.442,-1.073,-0.018,-0.349
H17,0.299,1.986,-4.360,-2.160,-0.921,-3.286
H18,1.815,2.361,-3.780,0.733,-0.317,-0.278
H19,0.466,3.096,-3.099,-0.144,-1.282,0.227
H20,-1.200,0.875,-2.876,1.352,-0.753,1.884
H21,0.751,0.485,-0.076,-0.935,-0.723,0.032
H22,-2.261,-1.456,0.807,-0.289,0.280,0.529
H23,-2.695,-2.326,3.108,2.379,1.204,0.070
H24,1.173,-0.740,4.223,3.357,0.539,3.283
H25,1.490,0.202,2.047,1.819,1.244,-0.935

# C#CCC/C(=N\O)c1ccco1

Energy above the relaxed shape: 0.323 eV

atom,x (Å),y (Å),z (Å),Fx (eV/Å),Fy (eV/Å),Fz (eV/Å)
C1,-1.071,-0.066,-4.208,-0.019,-0.003,-0.032
C2,-0.441,-0.059,-3.181,0.006,-0.004,0.010
C3,0.291,-0.069,-1.919,0.021,0.024,0.031
C4,-0.485,-0.810,-0.819,-0.035,-0.006,-0.014
C5,0.287,-0.801,0.466,0.034,0.010,0.051
N6,1.189,-1.659,0.784,0.003,-0.003,0.010
O7,1.347,-2.622,-0.220,-0.015,0.006,-0.022
C8,0.068,0.265,1.435,0.083,0.178,0.354
C9,0.578,0.536,2.669,-0.199,1.067,0.963
C10,-0.017,1.796,3.167,-1.466,-3.435,-6.846
C11,-0.860,2.134,2.090,0.958,0.027,1.748
O12,-0.816,1.239,1.070,0.071,0.316,0.513
H13,-1.617,-0.070,-5.118,0.001,0.002,0.002
H14,0.480,0.958,-1.603,0.000,-0.013,-0.006
H15,1.259,-0.551,-2.060,0.001,-0.002,-0.004
H16,-1.448,-0.328,-0.671,0.008,-0.003,-0.003
H17,-0.652,-1.839,-1.128,0.001,0.014,0.012
H18,2.020,-3.193,0.156,0.017,-0.015,0.009
H19,1.296,-0.067,3.194,0.034,-0.098,-0.061
H20,0.127,2.277,4.019,0.575,1.918,3.396
H21,-1.519,2.969,1.952,-0.079,0.022,-0.111

# Clc1ccc([C@H]2C=CCCC2)cc1

Energy above the relaxed shape: 4.285 eV

atom,x (Å),y (Å),z (Å),Fx (eV/Å),Fy (eV/Å),Fz (eV/Å)
Cl1,-4.072,-0.317,3.658,-0.718,-0.278,0.583
C2,-2.832,0.002,2.540,-0.569,-6.112,3.417
C3,-2.658,1.122,2.039,0.502,13.479,-7.098
C4,-1.648,1.459,0.951,-1.292,-3.398,3.485
C5,-0.800,0.394,0.627,1.323,1.496,-0.357
C6,0.298,0.543,-0.346,2.467,3.893,-0.971
C7,1.768,0.316,0.145,-7.154,3.612,7.631
C8,2.671,-0.266,-0.450,4.804,-4.249,-3.964
C9,2.417,-0.662,-1.857,1.174,-4.578,-3.831
C10,1.154,-0.090,-2.593,2.758,2.319,-0.342
C11,0.031,-0.200,-1.601,0.544,4.071,-1.906
C12,-0.820,-0.810,1.273,-4.058,0.341,3.410
C13,-1.867,-0.925,2.291,3.173,-5.961,-1.504
H14,-3.361,2.141,2.103,1.481,-3.167,0.640
H15,-1.477,2.477,0.698,-0.095,0.419,-0.544
H16,0.289,1.678,-0.644,0.034,-1.709,0.368
H17,1.882,0.511,1.299,-0.161,-0.092,-2.222
H18,3.548,-0.666,0.085,-0.204,0.595,-0.634
H19,3.376,-0.632,-2.501,-1.416,0.618,0.897
H20,2.252,-1.905,-2.024,0.414,2.781,1.183
H21,1.498,1.040,-2.794,-1.337,-2.015,0.389
H22,0.942,-0.519,-3.629,0.430,0.199,1.633
H23,-0.807,0.314,-2.014,-1.120,-0.187,-0.477
H24,-0.169,-1.153,-1.427,-1.043,-4.307,0.745
H25,-0.136,-1.606,1.092,0.284,-0.330,-0.077
H26,-1.910,-2.025,2.724,-0.218,2.558,-0.452

# CC[C@H]1C[C@@H]1/C=C/Oc1ccccc1

Energy above the relaxed shape: 1.860 eV

atom,x (Å),y (Å),z (Å),Fx (eV/Å),Fy (eV/Å),Fz (eV/Å)
C1,1.746,2.546,-2.664,-3.965,-0.761,-1.622
C2,1.641,1.276,-3.508,-0.104,-1.193,-0.847
C3,0.411,0.350,-3.160,5.545,-0.542,-0.121
C4,0.508,-1.159,-3.378,3.014,1.057,-1.540
C5,0.657,-0.566,-2.042,-1.853,-0.860,2.976
C6,-0.468,-0.812,-1.017,-0.516,1.392,-6.937
C7,-0.256,-1.067,0.189,-1.652,-1.167,5.559
O8,-1.349,-1.380,1.090,1.515,0.051,-2.088
C9,-1.209,-0.925,2.341,-1.978,-1.401,1.323
C10,-2.048,-1.625,3.316,3.093,2.366,-3.622
C11,-2.014,-1.230,4.564,-1.461,-0.109,3.749
C12,-1.279,-0.154,5.037,1.567,0.696,-2.077
C13,-0.477,0.516,4.109,0.940,0.921,0.346
C14,-0.463,0.130,2.724,0.104,0.793,2.813
H15,1.798,2.275,-1.649,0.507,0.060,1.324
H16,0.692,3.019,-2.823,1.967,-0.138,0.455
H17,2.510,3.153,-3.056,0.896,0.946,0.017
H18,2.601,0.693,-3.412,-0.996,0.231,-0.062
H19,1.578,1.563,-4.580,0.031,-0.156,0.532
H20,-0.487,0.761,-3.145,-3.853,1.927,-0.321
H21,-0.410,-1.619,-3.607,-0.570,-0.884,-0.425
H22,1.515,-1.425,-3.902,-2.336,-0.003,0.867
H23,1.587,-0.584,-1.537,1.070,0.087,-0.035
H24,-1.468,-0.749,-1.483,0.394,-0.180,0.702
H25,0.685,-1.083,0.656,1.056,-0.147,0.560
H26,-2.582,-2.397,2.940,-1.685,-2.293,-0.798
H27,-2.648,-1.758,5.280,0.200,0.085,-0.106
H28,-1.241,0.092,6.052,-0.115,0.347,1.271
H29,0.238,1.380,4.430,-1.568,-1.662,-0.574
H30,0.132,0.733,2.118,0.755,0.535,-1.318